Dissociation curves (calculated, gas phase, molecules kept rigid in the shapes that they have in contact, zero with the same shapes far apart, machine-learned potential, ±0.004 eV):

**NC(N)=[NH2+] (guanidinium) and CN (methylamine), H···N**

{"distance_angstrom": 1.41, "energy_ev": -0.508}
{"distance_angstrom": 1.61, "energy_ev": -0.816}
{"distance_angstrom": 1.81, "energy_ev": -0.883}
{"distance_angstrom": 2.01, "energy_ev": -0.845}
{"distance_angstrom": 2.21, "energy_ev": -0.766}
{"distance_angstrom": 2.51, "energy_ev": -0.634}
{"distance_angstrom": 2.81, "energy_ev": -0.516}
{"distance_angstrom": 3.31, "energy_ev": -0.370}
{"distance_angstrom": 3.81, "energy_ev": -0.274}
{"distance_angstrom": 4.81, "energy_ev": -0.166}
{"distance_angstrom": 5.81, "energy_ev": -0.108}
{"distance_angstrom": 7.81, "energy_ev": -0.058}

**C[Si](C)(C)CBr and CCO (ethanol), Br···H**

{"distance_angstrom": 2.26, "energy_ev": -0.100}
{"distance_angstrom": 2.46, "energy_ev": -0.195}
{"distance_angstrom": 2.66, "energy_ev": -0.217}
{"distance_angstrom": 2.86, "energy_ev": -0.205}
{"distance_angstrom": 3.06, "energy_ev": -0.180}
{"distance_angstrom": 3.36, "energy_ev": -0.139}
{"distance_angstrom": 3.66, "energy_ev": -0.103}
{"distance_angstrom": 4.16, "energy_ev": -0.063}
{"distance_angstrom": 4.66, "energy_ev": -0.039}
{"distance_angstrom": 5.66, "energy_ev": -0.017}
{"distance_angstrom": 6.66, "energy_ev": -0.008}
{"distance_angstrom": 8.66, "energy_ev": -0.003}